Computed reaction enthalpies from bond strengths (isolated molecules, 298.15 K, bond dissociation enthalpies in kcal/mol, from a machine-learned potential, ±0.5 kcal/mol):

Oc1c[nH]c(S)n1 + CCl (chloromethane) → COc1c[nH]c(S)n1 + Cl (hydrogen chloride)
Broken: O-H in Oc1c[nH]c(S)n1 80.9, C-Cl in CCl (chloromethane) 83.6
Formed: O-C in COc1c[nH]c(S)n1 57.6, H-Cl in Cl (hydrogen chloride) 103.0
ΔH = 164.5 - 160.6 = 3.9 kcal/mol

Oc1c[nH]cn1 + S (hydrogen sulfide) → Oc1c[nH]c(S)n1 + [H][H] (hydrogen)
Broken: C-H in Oc1c[nH]cn1 117.6, S-H in S (hydrogen sulfide) 90.9
Formed: C-S in Oc1c[nH]c(S)n1 92.4, H-H in [H][H] (hydrogen) 104.1
ΔH = 208.5 - 196.5 = 12.0 kcal/mol